## Enthalpies of homolysis (computed, gas phase, 298.15 K, some bonds left out, ±0.02 eV)

### C=Cc1cccc2cc(C(=O)O)[nH]c12

bond: radicals formed; enthalpy of homolysis (eV)
C-C: vinyl radical, [CH]=C + O=C(O)c1cc2ccc[c]c2[nH]1; 5.089
C-C: C=Cc1cccc2c[c][nH]c12 + O=[C]O; 5.011
C-O: C=Cc1cccc2cc([C]=O)[nH]c12 + hydroxyl radical, [OH]; 4.776
C-H: [CH]=Cc1cccc2cc(C(=O)O)[nH]c12 + hydrogen atom, [H]; 4.717
C-H: C=[C]c1cccc2cc(C(=O)O)[nH]c12 + hydrogen atom, [H]; 4.384
C-H: C=Cc1[c]ccc2cc(C(=O)O)[nH]c12 + hydrogen atom, [H]; 4.908
C-H: C=Cc1c[c]cc2cc(C(=O)O)[nH]c12 + hydrogen atom, [H]; 4.912
C-H: C=Cc1cc[c]c2cc(C(=O)O)[nH]c12 + hydrogen atom, [H]; 4.928
C-H: C=Cc1cccc2[c]c(C(=O)O)[nH]c12 + hydrogen atom, [H]; 5.237
O-H: C=Cc1cccc2cc(C([O])=O)[nH]c12 + hydrogen atom, [H]; 4.834
N-H: C=Cc1cccc2c1[N]C(C(=O)O)=C2 + hydrogen atom, [H]; 4.135

### C=Cc1cccc2cc(C(C)=O)[nH]c12

C-C: vinyl radical, [CH]=C + CC(=O)c1cc2ccc[c]c2[nH]1; 5.089
C-C: C=Cc1cccc2c[c][nH]c12 + acetyl radical, C[C]=O; 4.718
C-C: C=Cc1cccc2cc([C]=O)[nH]c12 + methyl radical, [CH3]; 3.808
C-H: [CH]=Cc1cccc2cc(C(C)=O)[nH]c12 + hydrogen atom, [H]; 4.720
C-H: C=[C]c1cccc2cc(C(C)=O)[nH]c12 + hydrogen atom, [H]; 4.386
C-H: C=Cc1[c]ccc2cc(C(C)=O)[nH]c12 + hydrogen atom, [H]; 4.907
C-H: C=Cc1c[c]cc2cc(C(C)=O)[nH]c12 + hydrogen atom, [H]; 4.910
C-H: C=Cc1cc[c]c2cc(C(C)=O)[nH]c12 + hydrogen atom, [H]; 4.922
C-H: C=Cc1cccc2[c]c(C(C)=O)[nH]c12 + hydrogen atom, [H]; 5.190
C-H: [CH2]C(=O)c1cc2cccc(C=C)c2[nH]1 + hydrogen atom, [H]; 4.165
N-H: C=Cc1cccc2c1[N]C(C(C)=O)=C2 + hydrogen atom, [H]; 4.066

### C=Cc1cccc2cc(C(C)C)[nH]c12

C-C: vinyl radical, [CH]=C + CC(C)c1cc2ccc[c]c2[nH]1; 5.069
C-C: C=Cc1cccc2c[c][nH]c12 + isopropyl radical, C[CH]C; 4.718
C-C: C=Cc1cccc2cc([CH]C)[nH]c12 + methyl radical, [CH3]; 3.213
C-H: [CH]=Cc1cccc2cc(C(C)C)[nH]c12 + hydrogen atom, [H]; 4.738
C-H: C=[C]c1cccc2cc(C(C)C)[nH]c12 + hydrogen atom, [H]; 4.403
C-H: C=Cc1[c]ccc2cc(C(C)C)[nH]c12 + hydrogen atom, [H]; 4.906
C-H: C=Cc1c[c]cc2cc(C(C)C)[nH]c12 + hydrogen atom, [H]; 4.900
C-H: C=Cc1cc[c]c2cc(C(C)C)[nH]c12 + hydrogen atom, [H]; 4.906
C-H: C=Cc1cccc2[c]c(C(C)C)[nH]c12 + hydrogen atom, [H]; 5.193
C-H: C=Cc1cccc2cc([C](C)C)[nH]c12 + hydrogen atom, [H]; 3.610
C-H: [CH2]C(C)c1cc2cccc(C=C)c2[nH]1 + hydrogen atom, [H]; 4.403
N-H: C=Cc1cccc2c1[N]C(C(C)C)=C2 + hydrogen atom, [H]; 3.918

### C=Cc1cccc2cc(C)[nH]c12

C-C: vinyl radical, [CH]=C + Cc1cc2ccc[c]c2[nH]1; 5.072
C-C: C=Cc1cccc2c[c][nH]c12 + methyl radical, [CH3]; 4.826
C-H: [CH]=Cc1cccc2cc(C)[nH]c12 + hydrogen atom, [H]; 4.703
C-H: C=[C]c1cccc2cc(C)[nH]c12 + hydrogen atom, [H]; 4.400
C-H: C=Cc1[c]ccc2cc(C)[nH]c12 + hydrogen atom, [H]; 4.907
C-H: C=Cc1c[c]cc2cc(C)[nH]c12 + hydrogen atom, [H]; 4.902
C-H: C=Cc1cc[c]c2cc(C)[nH]c12 + hydrogen atom, [H]; 4.908
C-H: C=Cc1cccc2[c]c(C)[nH]c12 + hydrogen atom, [H]; 5.196
C-H: [CH2]c1cc2cccc(C=C)c2[nH]1 + hydrogen atom, [H]; 3.771

### C=Cc1cccc2cc(C3CC3)[nH]c12

C-C: vinyl radical, [CH]=C + [c]1cccc2cc(C3CC3)[nH]c12; 5.058
C-C: C=Cc1cccc2c[c][nH]c12 + [CH]1CC1; 5.195
C-H: [CH]=Cc1cccc2cc(C3CC3)[nH]c12 + hydrogen atom, [H]; 4.841
C-H: C=[C]c1cccc2cc(C3CC3)[nH]c12 + hydrogen atom, [H]; 4.386
C-H: C=Cc1[c]ccc2cc(C3CC3)[nH]c12 + hydrogen atom, [H]; 4.893
C-H: C=Cc1c[c]cc2cc(C3CC3)[nH]c12 + hydrogen atom, [H]; 4.900
C-H: C=Cc1cc[c]c2cc(C3CC3)[nH]c12 + hydrogen atom, [H]; 4.908
C-H: C=Cc1cccc2[c]c(C3CC3)[nH]c12 + hydrogen atom, [H]; 5.198
C-H: C=Cc1cccc2cc([C]3CC3)[nH]c12 + hydrogen atom, [H]; 4.127
C-H: C=Cc1cccc2cc(C3[CH]C3)[nH]c12 + hydrogen atom, [H]; 4.692
N-H: C=Cc1cccc2c1[N]C(C1CC1)=C2 + hydrogen atom, [H]; 3.847

### C=Cc1cccc2cc(C=O)[nH]c12

C-C: vinyl radical, [CH]=C + O=Cc1cc2ccc[c]c2[nH]1; 5.071
C-C: C=Cc1cccc2c[c][nH]c12 + formyl radical, [CH]=O; 4.698
C-H: [CH]=Cc1cccc2cc(C=O)[nH]c12 + hydrogen atom, [H]; 4.700
C-H: C=[C]c1cccc2cc(C=O)[nH]c12 + hydrogen atom, [H]; 4.366
C-H: C=Cc1[c]ccc2cc(C=O)[nH]c12 + hydrogen atom, [H]; 4.888
C-H: C=Cc1c[c]cc2cc(C=O)[nH]c12 + hydrogen atom, [H]; 4.907
C-H: C=Cc1cc[c]c2cc(C=O)[nH]c12 + hydrogen atom, [H]; 4.928
C-H: C=Cc1cccc2[c]c(C=O)[nH]c12 + hydrogen atom, [H]; 5.194
C-H: C=Cc1cccc2cc([C]=O)[nH]c12 + hydrogen atom, [H]; 3.995
N-H: C=Cc1cccc2c1[N]C(C=O)=C2 + hydrogen atom, [H]; 4.066

### C=Cc1cccc2cc(CC)[nH]c12

C-C: vinyl radical, [CH]=C + CCc1cc2ccc[c]c2[nH]1; 5.072
C-C: C=Cc1cccc2c[c][nH]c12 + ethyl radical, [CH2]C; 4.775
C-C: [CH2]c1cc2cccc(C=C)c2[nH]1 + methyl radical, [CH3]; 3.241
C-H: [CH]=Cc1cccc2cc(CC)[nH]c12 + hydrogen atom, [H]; 4.703
C-H: C=[C]c1cccc2cc(CC)[nH]c12 + hydrogen atom, [H]; 4.406
C-H: C=Cc1[c]ccc2cc(CC)[nH]c12 + hydrogen atom, [H]; 4.906
C-H: C=Cc1c[c]cc2cc(CC)[nH]c12 + hydrogen atom, [H]; 4.902
C-H: C=Cc1cc[c]c2cc(CC)[nH]c12 + hydrogen atom, [H]; 4.907
C-H: C=Cc1cccc2[c]c(CC)[nH]c12 + hydrogen atom, [H]; 5.189
C-H: C=Cc1cccc2cc([CH]C)[nH]c12 + hydrogen atom, [H]; 3.679
C-H: [CH2]Cc1cc2cccc(C=C)c2[nH]1 + hydrogen atom, [H]; 4.397
N-H: C=Cc1cccc2c1[N]C(CC)=C2 + hydrogen atom, [H]; 3.918

### C=Cc1cccc2cc(CN)[nH]c12

C-C: vinyl radical, [CH]=C + NCc1cc2ccc[c]c2[nH]1; 5.069
C-C: C=Cc1cccc2c[c][nH]c12 + [CH2]N; 4.533
C-N: [CH2]c1cc2cccc(C=C)c2[nH]1 + amino radical, [NH2]; 3.112
C-H: [CH]=Cc1cccc2cc(CN)[nH]c12 + hydrogen atom, [H]; 4.713
C-H: C=[C]c1cccc2cc(CN)[nH]c12 + hydrogen atom, [H]; 4.398
C-H: C=Cc1[c]ccc2cc(CN)[nH]c12 + hydrogen atom, [H]; 4.897
C-H: C=Cc1c[c]cc2cc(CN)[nH]c12 + hydrogen atom, [H]; 4.900
C-H: C=Cc1cc[c]c2cc(CN)[nH]c12 + hydrogen atom, [H]; 4.905
C-H: C=Cc1cccc2[c]c(CN)[nH]c12 + hydrogen atom, [H]; 5.197
C-H: C=Cc1cccc2cc([CH]N)[nH]c12 + hydrogen atom, [H]; 3.522
N-H: C=Cc1cccc2cc(C[NH])[nH]c12 + hydrogen atom, [H]; 4.353
N-H: C=Cc1cccc2c1[N]C(CN)=C2 + hydrogen atom, [H]; 3.971